**Calculated isomers (gas phase, 298.15 K, machine-learned potential, ±0.9 kJ/mol)**

**C8H14O4**

isomer,ΔH relative to the lowest isomer listed (kJ/mol)
C=C(C)C[C@H](O)[C@@H](O)C(=O)OC,0.0
C=C(C)C[C@H](O)[C@H](O)C(=O)OC,2.1

**C6H12N2O4S**

isomer,ΔH relative to the lowest isomer listed (kJ/mol)
COC(=O)[C@H]1NCC[C@H]1S(N)(=O)=O,0.0
COC(=O)[C@H]1NCC[C@@H]1S(N)(=O)=O,1.0